## Effects of one substituent, calculated (isolated molecules, 298.15 K, from a machine-learned potential, ±0.6 kcal/mol)

### Bond dissociation enthalpy

{"substituent": "4-pyridyl", "molecule": "CC(C)(C)CN(C=O)Cc1ccncc1", "product": "CC(C)(C)[CH]N(C=O)Cc1ccncc1 + [H]", "bond_dissociation_enthalpy_kcal_per_mol": 96.9}
{"substituent": "silyl", "molecule": "CC(C)(C)CN(C=O)C[SiH3]", "product": "CC(C)(C)[CH]N(C=O)C[SiH3] + [H]", "bond_dissociation_enthalpy_kcal_per_mol": 97.1}
{"substituent": "2-hydroxyethyl", "molecule": "CC(C)(C)CN(C=O)CCCO", "product": "CC(C)(C)[CH]N(C=O)CCCO + [H]", "bond_dissociation_enthalpy_kcal_per_mol": 98.0}
{"substituent": "acetamido", "molecule": "CC(=O)NCN(C=O)CC(C)(C)C", "product": "CC(=O)NCN([CH]C(C)(C)C)C=O + [H]", "bond_dissociation_enthalpy_kcal_per_mol": 98.1}
{"substituent": "nitro", "molecule": "CC(C)(C)CN(C=O)C[N+](=O)[O-]", "product": "CC(C)(C)[CH]N(C=O)C[N+](=O)[O-] + [H]", "bond_dissociation_enthalpy_kcal_per_mol": 99.5}

### Deprotonation enthalpy

{"substituent": "cyano", "molecule": "N#Cc1cccc(C(=O)NC[N+](=O)[O-])c1", "product": "N#Cc1cccc(C(=O)N[CH-][N+](=O)[O-])c1", "deprotonation_enthalpy_kcal_per_mol": 335.7}
{"substituent": "methylthio", "molecule": "CSc1cccc(C(=O)NC[N+](=O)[O-])c1", "product": "CSc1cccc(C(=O)N[CH-][N+](=O)[O-])c1", "deprotonation_enthalpy_kcal_per_mol": 340.8}
{"substituent": "isopropyl", "molecule": "CC(C)c1cccc(C(=O)NC[N+](=O)[O-])c1", "product": "CC(C)c1cccc(C(=O)N[CH-][N+](=O)[O-])c1", "deprotonation_enthalpy_kcal_per_mol": 342.3}
{"substituent": "cyclopropyl", "molecule": "O=C(NC[N+](=O)[O-])c1cccc(C2CC2)c1", "product": "O=C(N[CH-][N+](=O)[O-])c1cccc(C2CC2)c1", "deprotonation_enthalpy_kcal_per_mol": 342.3}
{"substituent": "methyl", "molecule": "Cc1cccc(C(=O)NC[N+](=O)[O-])c1", "product": "Cc1cccc(C(=O)N[CH-][N+](=O)[O-])c1", "deprotonation_enthalpy_kcal_per_mol": 342.4}

### Proton affinity

{"substituent": "nitro", "molecule": "C#Cc1cc([N+](=O)[O-])on1", "product": "C#Cc1cc([N+](=O)[O-])o[nH+]1", "proton_affinity_kcal_per_mol": 189.0}
{"substituent": "carbamoyl", "molecule": "C#Cc1cc(C(N)=O)on1", "product": "C#Cc1cc(C(N)=O)o[nH+]1", "proton_affinity_kcal_per_mol": 199.9}
{"substituent": "hydroxy", "molecule": "C#Cc1cc(O)on1", "product": "C#Cc1cc(O)o[nH+]1", "proton_affinity_kcal_per_mol": 206.2}
{"substituent": "phenyl", "molecule": "C#Cc1cc(-c2ccccc2)on1", "product": "C#Cc1cc(-c2ccccc2)o[nH+]1", "proton_affinity_kcal_per_mol": 211.7}
{"substituent": "4-methoxyphenyl", "molecule": "C#Cc1cc(-c2ccc(OC)cc2)on1", "product": "C#Cc1cc(-c2ccc(OC)cc2)o[nH+]1", "proton_affinity_kcal_per_mol": 215.7}